**Calculated enthalpies of homolysis of C=CC=CC=CBr (isolated molecules, 298.15 K, from a machine-learned potential, ±0.4 kcal/mol)**

bond: radicals formed | enthalpy of homolysis (kcal/mol)
C-C: vinyl radical ([CH]=C) + [CH]=CC=CBr | 117.7
C-C: [CH]=CC=C + [CH]=CBr | 117.5
C-H: [CH]=CC=CC=CBr + hydrogen atom ([H]) | 111.9
C-H: C=CC=CC=[C]Br + hydrogen atom ([H]) | 109.4
C-H: C=C[C]=CC=CBr + hydrogen atom ([H]) | 103.8
C-H: C=CC=[C]C=CBr + hydrogen atom ([H]) | 103.0
C-H: C=CC=C[C]=CBr + hydrogen atom ([H]) | 97.5
C-H: C=[C]C=CC=CBr + hydrogen atom ([H]) | 96.3
C-Br: [CH]=CC=CC=C + bromine atom ([Br]) | 81.5